Computed bonds broken and formed (isolated molecules, 298.15 K, bond dissociation enthalpies in kJ/mol, from a machine-learned potential, ±2 kJ/mol)

CC(C)C(C)(C)CS + hydrogen, [H][H] -> hydrogen sulfide, S + CC(C)C(C)(C)C
Broken: S-C in CC(C)C(C)(C)CS 313.8, H-H in hydrogen, [H][H] 435.4
Formed: S-H in hydrogen sulfide, S 380.5, C-H in CC(C)C(C)(C)C 424.9
ΔH = 749.2 - 805.4 = -56.2 kJ/mol

CN(C)c1ncccc1C(=O)O + hydrogen sulfide, S -> CN(C)c1ncccc1S + formic acid, O=CO
Broken: C-C in CN(C)c1ncccc1C(=O)O 429.6, S-H in hydrogen sulfide, S 380.5
Formed: C-S in CN(C)c1ncccc1S 353.8, C-H in formic acid, O=CO 411.6
ΔH = 810.1 - 765.4 = 44.7 kJ/mol

Fc1cccc(C=CCS)c1 + chlorine, ClCl -> SCCl + Fc1cccc(C=CCl)c1
Broken: C-C in Fc1cccc(C=CCS)c1 399.0, Cl-Cl in chlorine, ClCl 242.0
Formed: C-Cl in SCCl 318.0, C-Cl in Fc1cccc(C=CCl)c1 395.2
ΔH = 641.0 - 713.2 = -72.2 kJ/mol

OC(CC(F)F)C(O)C1CC1 + hydrogen peroxide, OO -> OC(F)F + OCC(O)C(O)C1CC1
Broken: C-C in OC(CC(F)F)C(O)C1CC1 407.8, O-O in hydrogen peroxide, OO 209.5
Formed: C-O in OC(F)F 468.1, C-O in OCC(O)C(O)C1CC1 404.1
ΔH = 617.3 - 872.2 = -254.9 kJ/mol